## Conformers (calculated, isolated molecules, atoms numbered as in the SMILES, hydrogens last, machine-learned potential, ±0.004 eV)

### C1C[C@H]2[C@H]3CC[C@@H]3S[C@H]2O1

conformer,shape,energy above the lowest (eV)
1,differs in other angles,0.000
2,differs in other angles,0.061

### C1C[C@H]2[C@H]3CC[C@H]3[C@@H]2N1

conformer,shape,energy above the lowest (eV)
1,differs in other angles,0.000
2,differs in other angles,0.036

### C1C[C@H]2[C@H]3SCC[C@@]23CN1

conformer,shape,energy above the lowest (eV)
1,C4 on C3 equatorial; C7 on C8 axial; C4 on C8 equatorial,0.000
2,differs in other angles,0.067
3,differs in other angles,0.104

### C1C[C@H]2[C@@H]3SCC[C@]23CN1

conformer,shape,energy above the lowest (eV)
1,differs in other angles,0.000
2,differs in other angles,0.065
3,differs in other angles,0.151
4,differs in other angles,0.199